## Reaction enthalpies from bond strengths, calculated (isolated molecules, 298.15 K, bond dissociation enthalpies in kJ/mol, ±2 kJ/mol)

CC(C)C(C)N + hydrogen sulfide, S -> methanethiol, CS + CCC(C)N
Broken: C-C in CC(C)C(C)N 367, S-H in hydrogen sulfide, S 380
Formed: C-S in methanethiol, CS 311, C-H in CCC(C)N 415
ΔH = 747 - 726 = 21 kJ/mol

CC(=O)c1cnc(F)cn1 + ammonia, N -> CC(=O)c1cnc(N)cn1 + hydrogen fluoride, F
Broken: C-F in CC(=O)c1cnc(F)cn1 524, N-H in ammonia, N 449
Formed: C-N in CC(=O)c1cnc(N)cn1 448, F-H in hydrogen fluoride, F 570
ΔH = 973 - 1018 = -45 kJ/mol

OCC1CN(O)CCO1 + ammonia, N -> hydroxylamine, NO + CC1CN(O)CCO1
Broken: O-C in OCC1CN(O)CCO1 402, N-H in ammonia, N 449
Formed: O-N in hydroxylamine, NO 266, C-H in CC1CN(O)CCO1 431
ΔH = 851 - 697 = 154 kJ/mol